## Computed conformers (gas phase, atoms numbered as in the SMILES, hydrogens last, from a machine-learned potential, ±0.1 kcal/mol)

### CC(=O)Nc1cncnc1NC(=O)Nc1cc(C)no1

conformer	shape	ΔE (kcal/mol)
1	C1-C2-N4-C5 175°; C2-N4-C5-C6 -132°; N9-C10-N11-C12 -7°; C10-N11-C12-O13 178°; N11-C12-N14-C15 -178°; hydrogen bond N11-H···O3 1.91 Å; hydrogen bond N14-H···N9 1.88 Å	0.00
2	C1-C2-N4-C5 -13°; C2-N4-C5-C6 -87°; N9-C10-N11-C12 1°; C10-N11-C12-O13 -179°; N11-C12-N14-C15 179°; hydrogen bond N14-H···N9 1.89 Å	1.62
3	C1-C2-N4-C5 -178°; C2-N4-C5-C6 -37°; N9-C10-N11-C12 -138°; C10-N11-C12-O13 -9°; N11-C12-N14-C15 179°; hydrogen bond N4-H···O13 1.84 Å	3.11
4	C1-C2-N4-C5 -177°; C2-N4-C5-C6 32°; N9-C10-N11-C12 138°; C10-N11-C12-O13 10°; N11-C12-N14-C15 -3°; hydrogen bond N4-H···O13 1.81 Å	3.87
5	C1-C2-N4-C5 -177°; C2-N4-C5-C6 -36°; N9-C10-N11-C12 -137°; C10-N11-C12-O13 -11°; N11-C12-N14-C15 -4°; hydrogen bond N4-H···O13 1.82 Å	3.91

### CC(=O)Nc1cnnc(C(=O)Nc2ccccc2NC2CCC2)n1

conformer	shape	ΔE (kcal/mol)
1	C1-C2-N4-C5 -178°; C2-N4-C5-C6 1°; N8-C9-C10-O11 -175°; C9-C10-N12-C13 -175°; C10-N12-C13-C14 134°; hydrogen bond N12-H···N8 2.11 Å; hydrogen bond N19-H···O11 1.89 Å	0.00
2	C1-C2-N4-C5 -179°; C2-N4-C5-C6 0°; N8-C9-C10-O11 -177°; C9-C10-N12-C13 179°; C10-N12-C13-C14 -22°	0.36
3	C1-C2-N4-C5 -180°; C2-N4-C5-C6 -1°; N8-C9-C10-O11 -176°; C9-C10-N12-C13 176°; C10-N12-C13-C14 -16°; hydrogen bond N12-H···N8 2.11 Å	1.13
4	C1-C2-N4-C5 178°; C2-N4-C5-C6 0°; N8-C9-C10-O11 174°; C9-C10-N12-C13 179°; C10-N12-C13-C14 12°	2.53
5	C1-C2-N4-C5 1°; C2-N4-C5-C6 -180°; N8-C9-C10-O11 175°; C9-C10-N12-C13 -178°; C10-N12-C13-C14 18°	2.79

### CC(=O)Nc1cnnc(C(=O)Nc2cnccc2/C=N/O)c1N

conformer	shape	ΔE (kcal/mol)
1	C1-C2-N4-C5 173°; C2-N4-C5-C6 -136°; N8-C9-C10-O11 -179°; C9-C10-N12-C13 179°; C10-N12-C13-C14 -1°; hydrogen bond N12-H···N20 1.89 Å; hydrogen bond N23-H···O11 1.88 Å; hydrogen bond N23-H···O3 1.91 Å	0.00
2	C1-C2-N4-C5 -178°; C2-N4-C5-C6 19°; N8-C9-C10-O11 -179°; C9-C10-N12-C13 -180°; C10-N12-C13-C14 -4°; hydrogen bond N12-H···N20 1.89 Å; hydrogen bond N23-H···O11 1.89 Å	1.35
3	C1-C2-N4-C5 8°; C2-N4-C5-C6 54°; N8-C9-C10-O11 -178°; C9-C10-N12-C13 -180°; C10-N12-C13-C14 1°; hydrogen bond N12-H···N20 1.89 Å; hydrogen bond N23-H···O11 1.91 Å	2.70
4	C1-C2-N4-C5 174°; C2-N4-C5-C6 -135°; N8-C9-C10-O11 179°; C9-C10-N12-C13 179°; C10-N12-C13-C14 30°; hydrogen bond N12-H···N8 2.04 Å; hydrogen bond N23-H···O11 1.90 Å; hydrogen bond N23-H···O3 1.91 Å	4.06
5	C1-C2-N4-C5 -178°; C2-N4-C5-C6 20°; N8-C9-C10-O11 177°; C9-C10-N12-C13 170°; C10-N12-C13-C14 -122°; hydrogen bond N23-H···O11 1.91 Å	5.40

### CC(=O)Nc1cnnc(C(=O)Nc2cnccc2/C=N\O)c1N

conformer	shape	ΔE (kcal/mol)
1	C1-C2-N4-C5 177°; C2-N4-C5-C6 -136°; N8-C9-C10-O11 -179°; C9-C10-N12-C13 -178°; C10-N12-C13-C14 33°; hydrogen bond N12-H···O21 1.92 Å; hydrogen bond N23-H···O11 1.88 Å; hydrogen bond N23-H···O3 1.91 Å	0.00
2	C1-C2-N4-C5 -173°; C2-N4-C5-C6 20°; N8-C9-C10-O11 -178°; C9-C10-N12-C13 -178°; C10-N12-C13-C14 32°; hydrogen bond N12-H···O21 1.91 Å; hydrogen bond N23-H···O11 1.89 Å	1.34
3	C1-C2-N4-C5 175°; C2-N4-C5-C6 -20°; N8-C9-C10-O11 178°; C9-C10-N12-C13 178°; C10-N12-C13-C14 -32°; hydrogen bond N12-H···O21 1.91 Å; hydrogen bond N23-H···O11 1.89 Å	1.38
4	C1-C2-N4-C5 -175°; C2-N4-C5-C6 17°; N8-C9-C10-O11 177°; C9-C10-N12-C13 170°; C10-N12-C13-C14 -122°; hydrogen bond N23-H···O11 1.91 Å	3.91
5	C1-C2-N4-C5 -173°; C2-N4-C5-C6 17°; N8-C9-C10-O11 -177°; C9-C10-N12-C13 -171°; C10-N12-C13-C14 116°; hydrogen bond N23-H···O11 1.91 Å	4.30

### CC(=O)Nc1cnnc(C(C)C)c1

conformer	shape	ΔE (kcal/mol)
1	C1-C2-N4-C5 -178°; C2-N4-C5-C6 179°; N8-C9-C10-C11 62°	0.00
2	C1-C2-N4-C5 -178°; C2-N4-C5-C6 179°; N8-C9-C10-C11 118°	0.03
3	C1-C2-N4-C5 -178°; C2-N4-C5-C6 -1°; N8-C9-C10-C11 -62°	1.48
4	C1-C2-N4-C5 -178°; C2-N4-C5-C6 -1°; N8-C9-C10-C11 -118°	1.79
5	C1-C2-N4-C5 177°; C2-N4-C5-C6 -2°; N8-C9-C10-C11 -144°	1.90

### CC(=O)Nc1cnnc(C)c1

conformer	shape	ΔE (kcal/mol)
1	C1-C2-N4-C5 178°; C2-N4-C5-C6 -179°	0.00
2	C1-C2-N4-C5 178°; C2-N4-C5-C6 2°	1.66
3	C1-C2-N4-C5 0°; C2-N4-C5-C6 180°	3.99
4	C1-C2-N4-C5 0°; C2-N4-C5-C6 0°	4.62